## Calculated electron affinities of radicals (gas phase, 298.15 K, from a machine-learned potential, ±0.02 eV)

radical: anion | electron affinity (eV)
- [NH]Cc1ccc(F)nc1: [NH-]Cc1ccc(F)nc1 | 1.311
- [NH]Cc1ccc(N)nc1: [NH-]Cc1ccc(N)nc1 | 1.057
- [NH]c1ccc(CN)cn1: [NH-]c1ccc(CN)cn1 | 2.066